Reaction thermochemistry (calculated, gas phase, 298.15 K, ±0.6 kcal/mol):

| reaction | type | ΔH (kcal/mol) | ΔG (kcal/mol) |
| --- | --- | --- | --- |
| CN=CCC(=O)O + [H][H] = CNCCC(=O)O | hydrogenation of the C=N bond | -21.9 | -12.0 |
| CN=CCC(=O)O + ClCl = O=C(O)CC=NCCl + Cl | chlorination of a saturated carbon | -27.6 | -27.1 |
| Cc1nncn1C(F)F + O[N+](=O)[O-] = Cc1nnc([N+](=O)[O-])n1C(F)F + O | nitration of the aromatic ring with nitric acid | -19.3 | -17.8 |
| Cc1nncn1C(F)F + ClCl = Cc1nncn1C(F)(F)Cl + Cl | chlorination of a saturated carbon | -25.5 | -24.3 |
| C=C(C)C1CCC1SC + O = CSC1CCC1C(C)CO | addition of water to the C=C bond | -6.8 | 5.1 |
| C=C(C)C1CCC1SC + C = C=CC + CSC1CCC1C | exchange of groups with methane | 6.2 | 4.0 |
| CC1CCC=C1CO + Cl = CC1CCC(Cl)C1CO | addition of hydrogen chloride to the C=C bond | -13.9 | -2.7 |
| CC1CCC=C1CO = CC1CCC=C1C=O + [H][H] | loss of hydrogen from the alcohol | 13.7 | 5.2 |
| C[Si](C)(C)C[N+](=O)[O-] + 3 [H][H] = C[Si](C)(C)CN + 2 O | reduction of the nitro group with hydrogen | -98.2 | -95.1 |
| C[Si](C)(C)C[N+](=O)[O-] + ClCl = C[Si](C)(CCl)C[N+](=O)[O-] + Cl | chlorination of a saturated carbon | -24.7 | -24.3 |
| COC1CCCC1CO + C = CO + COC1CCCC1C | exchange of groups with methane | 7.2 | 4.3 |
| COC1CCCC1CO + ClCl = OCC1CCCC1OCCl + Cl | chlorination of a saturated carbon | -31.8 | -31.7 |
| C#CCOCC#C + ClCl = C#CCOC(Cl)C#C + Cl | chlorination of a saturated carbon | -29.1 | -28.9 |
| C#CCOCC#C + C = C#C + C#CCOCC | exchange of groups with methane | 3.8 | 3.1 |
| CPc1ccncc1 + O[N+](=O)[O-] = CPc1ccnc([N+](=O)[O-])c1 + O | nitration of the aromatic ring with nitric acid | -28.7 | -27.3 |
| CPc1ccncc1 + ClCl = CPc1ccncc1Cl + Cl | chlorination of the aromatic ring | -29.3 | -28.6 |
| CP(C)n1cccn1 + ClCl = CP(CCl)n1cccn1 + Cl | chlorination of a saturated carbon | -25.4 | -24.9 |
| CP(C)n1cccn1 + ClCl = CP(C)n1nccc1Cl + Cl | chlorination of the aromatic ring | -25.4 | -24.8 |
| CC1CCCC(S)N1 + ClCl = CC1(Cl)CCCC(S)N1 + Cl | chlorination of a saturated carbon | -37.5 | -36.6 |
| CC1CCCC(S)N1 + ClCl = CC1NC(S)CCC1Cl + Cl | chlorination of a saturated carbon | -31.4 | -30.9 |
| COC1CC1 + ClCl = ClCOC1CC1 + Cl | chlorination of a saturated carbon | -32.3 | -31.8 |
| COC1CC1 + [H][H] = COC(C)C | opening of the three-membered ring with hydrogen | -40.2 | -32.7 |
| CSCCCC(F)(F)F + ClCl = CSC(Cl)CCC(F)(F)F + Cl | chlorination of a saturated carbon | -29.5 | -28.9 |
| CSCCCC(F)(F)F + C = CC(F)(F)F + CCCSC | exchange of groups with methane | 2.4 | 0.4 |